Electron affinities of radicals, computed (gas phase, 298.15 K, from a machine-learned potential, ±0.5 kcal/mol)

radical	anion	electron affinity (kcal/mol)
[O]Cc1ccc(Cl)nn1	[O-]Cc1ccc(Cl)nn1	60.9